# Conformers, computed (gas phase, atoms numbered as in the SMILES, hydrogens last, ±0.1 kcal/mol)

## N[C@H](CO)C(=O)OCF

conformer	shape	energy above the lowest (kcal/mol)
1	H10-N1-C2-C3 -160°; N1-C2-C3-O4 56°; C2-C3-O4-H15 -45°; N1-C2-C5-O6 13°; C2-C5-O7-C8 -174°; hydrogen bond O4-H···N1 2.24 Å	0.00
2	H10-N1-C2-C3 -94°; N1-C2-C3-O4 -57°; C2-C3-O4-H15 48°; N1-C2-C5-O6 -9°; C2-C5-O7-C8 177°; hydrogen bond O4-H···N1 2.27 Å	0.05
3	H10-N1-C2-C3 65°; N1-C2-C3-O4 180°; C2-C3-O4-H15 72°; N1-C2-C5-O6 110°; C2-C5-O7-C8 174°; hydrogen bond O4-H···O6 2.23 Å	1.57
4	H10-N1-C2-C3 35°; N1-C2-C3-O4 -52°; C2-C3-O4-H15 -64°; N1-C2-C5-O6 96°; C2-C5-O7-C8 177°; hydrogen bond O4-H···O6 2.11 Å	2.11
5	H10-N1-C2-C3 175°; N1-C2-C3-O4 -63°; C2-C3-O4-H15 -179°; N1-C2-C5-O6 179°; C2-C5-O7-C8 -177°	2.72

## N[C@H](CO)C(=O)OCO

conformer	shape	energy above the lowest (kcal/mol)
1	H10-N1-C2-C3 88°; N1-C2-C3-O4 55°; C2-C3-O4-H15 -44°; N1-C2-C5-O6 13°; C2-C5-O7-C8 -176°; hydrogen bond O4-H···N1 2.21 Å; hydrogen bond O9-H···O6 2.23 Å	0.00
2	H10-N1-C2-C3 -94°; N1-C2-C3-O4 -57°; C2-C3-O4-H15 47°; N1-C2-C5-O6 -10°; C2-C5-O7-C8 -179°; hydrogen bond O4-H···N1 2.25 Å; hydrogen bond O9-H···O6 2.23 Å	0.08
3	H10-N1-C2-C3 -84°; N1-C2-C3-O4 -56°; C2-C3-O4-H15 45°; N1-C2-C5-O6 175°; C2-C5-O7-C8 178°; hydrogen bond O4-H···N1 2.23 Å; hydrogen bond O9-H···O6 2.20 Å	1.73
4	H10-N1-C2-C3 -157°; N1-C2-C3-O4 55°; C2-C3-O4-H15 -43°; N1-C2-C5-O6 16°; C2-C5-O7-C8 -177°; hydrogen bond O4-H···N1 2.21 Å	3.45
5	H10-N1-C2-C3 89°; N1-C2-C3-O4 -65°; C2-C3-O4-H15 55°; N1-C2-C5-O6 19°; C2-C5-O7-C8 -178°; hydrogen bond O9-H···O6 2.25 Å	3.50